## Reaction enthalpies from bond strengths (calculated, isolated molecules, 298.15 K, bond dissociation enthalpies in kcal/mol, ±0.5 kcal/mol)

CNc1cccc(Cl)c1 + [H][H] → CNc1ccccc1 + Cl; broken C-Cl in CNc1cccc(Cl)c1 97.1, H-H in [H][H] 104.1; formed C-H in CNc1ccccc1 112.2, Cl-H in Cl 103.0; ΔH 201.2 - 215.2 = -14.0 kcal/mol

CNc1cccc(F)c1 + BrBr → Fc1cccc(NCBr)c1 + Br; broken C-H in CNc1cccc(F)c1 91.6, Br-Br in BrBr 46.0; formed C-Br in Fc1cccc(NCBr)c1 64.9, H-Br in Br 87.2; ΔH 137.6 - 152.1 = -14.5 kcal/mol

CNc1cccc(N(C)C)c1 + N → CN + CN(C)c1cccc(N)c1; broken C-N in CNc1cccc(N(C)C)c1 71.7, N-H in N 107.2; formed C-N in CN 84.2, N-H in CN(C)c1cccc(N)c1 90.6; ΔH 178.9 - 174.8 = 4.1 kcal/mol

CNc1cccc(N)c1 + CCl → C + CNc1cccc(N)c1Cl; broken H-C in CNc1cccc(N)c1 113.4, C-Cl in CCl 83.6; formed H-C in C 104.7, C-Cl in CNc1cccc(N)c1Cl 99.9; ΔH 197.0 - 204.6 = -7.6 kcal/mol

CNc1cccc(S(C)(=O)=O)c1 + BrBr → CS(=O)(=O)c1cccc(NCBr)c1 + Br; broken C-H in CNc1cccc(S(C)(=O)=O)c1 92.0, Br-Br in BrBr 46.0; formed C-Br in CS(=O)(=O)c1cccc(NCBr)c1 65.3, H-Br in Br 87.2; ΔH 138.0 - 152.5 = -14.5 kcal/mol

COC(=O)CNc1cccc(-c2ccccc2)c1 + C → CNCC(=O)OC + c1ccc(-c2ccccc2)cc1; broken N-C in COC(=O)CNc1cccc(-c2ccccc2)c1 101.0, C-H in C 104.7; formed N-C in CNCC(=O)OC 81.8, C-H in c1ccc(-c2ccccc2)cc1 112.6; ΔH 205.7 - 194.4 = 11.3 kcal/mol